## Geometry (computed, gas phase, Å, at the energy minimum)

24
C10H11FO2
H -1.2962 5.0324 -0.4714
H -1.3197 0.4884 -0.7757
H 0.3463 0.9922 0.9973
C -0.4772 -1.5344 1.3321
C 1.2965 -3.3639 0.2137
H -1.1656 -0.8230 1.7699
H 1.9748 -4.0920 -0.2055
H -1.3823 -3.2509 2.2881
H 1.6571 0.6401 -0.1308
H 0.3604 4.6325 -0.9861
C -0.8973 2.9555 -0.6332
C 0.2847 -3.7751 1.0604
C 1.4106 -2.0070 -0.0698
O -1.6044 2.6068 0.2778
H 2.2007 -1.6679 -0.7271
C -0.6915 4.3712 -1.0810
C -0.2852 0.7175 -1.0244
F 0.1680 -5.0835 1.3449
C 0.5327 -1.0772 0.4850
H -0.9631 4.4703 -2.1295
O -0.1782 2.1029 -1.3878
C 0.6327 0.3831 0.1408
H 0.0056 0.1679 -1.9163
C -0.6093 -2.8860 1.6285
SMILES: CC(=O)OCCc1ccc(F)cc1

29
C11H15O2P
C 1.6694 -1.9921 2.0398
H 0.7584 -3.2501 -1.9725
C -2.1617 2.7940 0.6752
C -0.2454 -0.4711 0.6573
H 2.5582 -2.0320 2.6685
C -1.6745 1.5467 1.0426
H -1.0354 -1.0302 1.1607
H -2.8531 3.3121 1.3244
H -0.8779 -3.4044 -2.6661
H -1.9848 1.0979 1.9772
H -2.1508 4.3389 -0.8175
H 2.5938 -0.2400 -0.0883
O 0.2089 -1.2448 -0.4677
H 1.8957 -2.4356 1.0708
C -1.7689 3.3700 -0.5291
P 1.1294 -0.2447 1.8880
H 0.8878 -2.5735 2.5284
C -0.7889 0.8603 0.2122
O -1.8616 -2.1137 -0.6808
H 2.1947 1.4044 0.4597
H 3.3748 0.4456 1.3523
C -0.1459 -2.7174 -2.2577
H -0.5781 3.1310 -2.2976
H 0.1274 -1.9786 -3.0090
C -0.8864 2.6907 -1.3597
C -0.7278 -2.0173 -1.0662
H 0.2912 0.9159 -1.6389
C -0.3950 1.4419 -0.9902
C 2.4465 0.3959 0.7841
SMILES: CC(=O)O[C@H](c1ccccc1)P(C)C